**Effects of one substituent, calculated (isolated molecules, 298.15 K, machine-learned potential, ±0.02 eV)**

Bond dissociation enthalpy

| substituent | molecule | product | bond dissociation enthalpy (eV) |
| --- | --- | --- | --- |
| cyclopropyl | O=C(CC1CC1)NCCc1ccccc1 | O=C(CC1CC1)N[CH]Cc1ccccc1 + [H] | 4.009 |
| vinyl | C=CCC(=O)NCCc1ccccc1 | C=CCC(=O)N[CH]Cc1ccccc1 + [H] | 4.030 |
| sulfooxy | O=C(COS(=O)(=O)O)NCCc1ccccc1 | O=C(COS(=O)(=O)O)N[CH]Cc1ccccc1 + [H] | 4.038 |
| methoxy | COCC(=O)NCCc1ccccc1 | COCC(=O)N[CH]Cc1ccccc1 + [H] | 4.040 |
| diazomethyl | [N-]=[N+]=CCC(=O)NCCc1ccccc1 | [N-]=[N+]=CCC(=O)N[CH]Cc1ccccc1 + [H] | 4.041 |
| isopropyl | CC(C)CC(=O)NCCc1ccccc1 | CC(C)CC(=O)N[CH]Cc1ccccc1 + [H] | 4.046 |
| tert-butyl | CC(C)(C)CC(=O)NCCc1ccccc1 | CC(C)(C)CC(=O)N[CH]Cc1ccccc1 + [H] | 4.052 |
| cyano | N#CCC(=O)NCCc1ccccc1 | N#CCC(=O)N[CH]Cc1ccccc1 + [H] | 4.053 |
| H | CC(=O)NCCc1ccccc1 | CC(=O)N[CH]Cc1ccccc1 + [H] | 4.055 |
| methoxycarbonyl | COC(=O)CC(=O)NCCc1ccccc1 | COC(=O)CC(=O)N[CH]Cc1ccccc1 + [H] | 4.056 |
| phenyl | O=C(Cc1ccccc1)NCCc1ccccc1 | O=C(Cc1ccccc1)N[CH]Cc1ccccc1 + [H] | 4.060 |
| nitrosooxy | O=NOCC(=O)NCCc1ccccc1 | O=NOCC(=O)N[CH]Cc1ccccc1 + [H] | 4.064 |
| hydroxymethyl | O=C(CCO)NCCc1ccccc1 | O=C(CCO)N[CH]Cc1ccccc1 + [H] | 4.068 |
| hydroxy | O=C(CO)NCCc1ccccc1 | O=C(CO)N[CH]Cc1ccccc1 + [H] | 4.075 |
| methylthio | CSCC(=O)NCCc1ccccc1 | CSCC(=O)N[CH]Cc1ccccc1 + [H] | 4.076 |
| carboxy | O=C(O)CC(=O)NCCc1ccccc1 | O=C(O)CC(=O)N[CH]Cc1ccccc1 + [H] | 4.079 |
| formyl | O=CCC(=O)NCCc1ccccc1 | O=CCC(=O)N[CH]Cc1ccccc1 + [H] | 4.099 |
| dimethylamino | CN(C)CC(=O)NCCc1ccccc1 | CN(C)CC(=O)N[CH]Cc1ccccc1 + [H] | 4.121 |
| acetamido | CC(=O)NCC(=O)NCCc1ccccc1 | CC(=O)NCC(=O)N[CH]Cc1ccccc1 + [H] | 4.130 |
| ethynyl | C#CCC(=O)NCCc1ccccc1 | C#CCC(=O)N[CH]Cc1ccccc1 + [H] | 4.242 |

| substituent | molecule | product | bond dissociation enthalpy (eV) |
| --- | --- | --- | --- |
| dimethylamino | CSCCCCN(C)C | CSC[CH]CCN(C)C + [H] | 4.178 |
| hydroperoxy | CSCCCCOO | CSC[CH]CCOO + [H] | 4.178 |
| phenyl | CSCCCCc1ccccc1 | CSC[CH]CCc1ccccc1 + [H] | 4.185 |
| methylthio | CSCCCCSC | CSC[CH]CCSC + [H] | 4.190 |
| hydroxy | CSCCCCO | CSC[CH]CCO + [H] | 4.203 |
| ethyl | CCCCCCSC | CCCC[CH]CSC + [H] | 4.215 |
| aminomethyl | CSCCCCCN | CSC[CH]CCCN + [H] | 4.217 |
| formyl | CSCCCCC=O | CSC[CH]CCC=O + [H] | 4.217 |
| peroxycarboxy | CSCCCCC(=O)OO | CSC[CH]CCC(=O)OO + [H] | 4.217 |
| acetyl | CSCCCCC(C)=O | CSC[CH]CCC(C)=O + [H] | 4.220 |
| isopropyl | CSCCCCC(C)C | CSC[CH]CCC(C)C + [H] | 4.224 |
| H | CCCCSC | CC[CH]CSC + [H] | 4.227 |
| fluoro | CSCCCCF | CSC[CH]CCF + [H] | 4.227 |
| acetoxy | CSCCCCOC(C)=O | CSC[CH]CCOC(C)=O + [H] | 4.227 |
| amino | CSCCCCN | CSC[CH]CCN + [H] | 4.229 |
| methoxycarbonyl | COC(=O)CCCCSC | COC(=O)CC[CH]CSC + [H] | 4.237 |
| trifluoromethyl | CSCCCCC(F)(F)F | CSC[CH]CCC(F)(F)F + [H] | 4.239 |
| tert-butyl | CSCCCCC(C)(C)C | CSC[CH]CCC(C)(C)C + [H] | 4.241 |
| hydroxymethyl | CSCCCCCO | CSC[CH]CCCO + [H] | 4.250 |
| mercapto | CSCCCCS | CSC[CH]CCS + [H] | 4.258 |

Deprotonation enthalpy

| substituent | molecule | product | deprotonation enthalpy (eV) |
| --- | --- | --- | --- |
| fluoro | NCOC(=O)C(O)F | NCOC(=O)C([O-])F | 14.983 |
| cyano | N#CC(O)C(=O)OCN | N#CC([O-])C(=O)OCN | 15.176 |
| carbamoyl | NCOC(=O)C(O)C(N)=O | NCOC(=O)C([O-])C(N)=O | 15.276 |
| trifluoromethyl | NCOC(=O)C(O)C(F)(F)F | NCOC(=O)C([O-])C(F)(F)F | 15.299 |
| hydroxy | NCOC(=O)C(O)O | NCOC(=O)C([O-])O | 15.391 |
| ethynyl | C#CC(O)C(=O)OCN | C#CC([O-])C(=O)OCN | 15.404 |
| acetamido | CC(=O)NC(O)C(=O)OCN | CC(=O)NC([O-])C(=O)OCN | 15.414 |
| formyl | NCOC(=O)C(O)C=O | NCOC(=O)C([O-])C=O | 15.497 |
| hydroxymethyl | NCOC(=O)C(O)CO | NCOC(=O)C([O-])CO | 15.536 |
| acetyl | CC(=O)C(O)C(=O)OCN | CC(=O)C([O-])C(=O)OCN | 15.539 |
| H | NCOC(=O)CO | NCOC(=O)C[O-] | 15.663 |
| dimethylamino | CN(C)C(O)C(=O)OCN | CN(C)C([O-])C(=O)OCN | 15.665 |
| phenyl | NCOC(=O)C(O)c1ccccc1 | NCOC(=O)C([O-])c1ccccc1 | 15.693 |
| benzyl | NCOC(=O)C(O)Cc1ccccc1 | NCOC(=O)C([O-])Cc1ccccc1 | 15.715 |
| amino | NCOC(=O)C(N)O | NCOC(=O)C(N)[O-] | 15.724 |
| aminomethyl | NCOC(=O)C(O)CN | NCOC(=O)C([O-])CN | 15.818 |
| isopropyl | CC(C)C(O)C(=O)OCN | CC(C)C([O-])C(=O)OCN | 15.884 |
| cyclopropyl | NCOC(=O)C(O)C1CC1 | NCOC(=O)C([O-])C1CC1 | 15.943 |
| ethyl | CCC(O)C(=O)OCN | CCC([O-])C(=O)OCN | 16.031 |
| methyl | CC(O)C(=O)OCN | CC([O-])C(=O)OCN | 16.060 |